## Calculated conformers (isolated molecules, atoms numbered as in the SMILES, hydrogens last, ±0.1 kcal/mol)

### Cc1nc([C@H](C)[C@@H]2CC[C@H]3CCCO[C@H]3CCN2)cnc1C(=O)O

conformer	shape	ΔE (kcal/mol)
1	N3-C4-C5-C6 -155°; C4-C5-C7-C8 67°; N20-C21-C22-O23 -179°; C21-C22-O24-H51 0°; C9 on C10 equatorial; C16 on C15 axial; hydrogen bond N18-H···N3 2.19 Å; hydrogen bond O24-H···N20 1.95 Å	0.00
2	N3-C4-C5-C6 -158°; C4-C5-C7-C8 -173°; N20-C21-C22-O23 -171°; C21-C22-O24-H51 -180°; C9 on C10 axial; C16 on C15 equatorial	2.35
3	N3-C4-C5-C6 -162°; C4-C5-C7-C8 -171°; N20-C21-C22-O23 -180°; C21-C22-O24-H51 0°; hydrogen bond O24-H···N20 1.95 Å	2.98
4	N3-C4-C5-C6 -155°; C4-C5-C7-C8 66°; N20-C21-C22-O23 -178°; C21-C22-O24-H51 180°; C9 on C10 equatorial; C16 on C15 axial; hydrogen bond N18-H···N3 2.19 Å	3.53
5	N3-C4-C5-C6 -114°; C4-C5-C7-C8 -51°; N20-C21-C22-O23 -180°; C21-C22-O24-H51 0°; hydrogen bond O24-H···N20 1.95 Å	3.57

### COc1cccc2nc(N)cnc12

conformer	shape	ΔE (kcal/mol)
1	C1-O2-C3-C4 0°; N8-C9-N10-H20 155°	0.00
2	C1-O2-C3-C4 -115°; N8-C9-N10-H20 -155°	1.81

### CN(CCOc1ccc2cn[nH]c2c1P(C)C)C1CCC1

conformer	shape	ΔE (kcal/mol)
1	C1-N2-C3-C4 167°; N2-C3-C4-O5 -57°; C3-C4-O5-C6 171°; C4-O5-C6-C7 12°; C13-C14-P15-C16 129°	0.00
2	C1-N2-C3-C4 -83°; N2-C3-C4-O5 -67°; C3-C4-O5-C6 171°; C4-O5-C6-C7 16°; C13-C14-P15-C16 129°	1.07
3	C1-N2-C3-C4 -80°; N2-C3-C4-O5 177°; C3-C4-O5-C6 -81°; C4-O5-C6-C7 -1°; C13-C14-P15-C16 -127°	1.36
4	C1-N2-C3-C4 61°; N2-C3-C4-O5 -177°; C3-C4-O5-C6 -77°; C4-O5-C6-C7 -9°; C13-C14-P15-C16 -128°	2.79
5	C1-N2-C3-C4 172°; N2-C3-C4-O5 -58°; C3-C4-O5-C6 157°; C4-O5-C6-C7 29°; C13-C14-P15-C16 175°	3.88

### CC[C@H](Br)CCc1ccc(C#N)cc1

conformer	shape	ΔE (kcal/mol)
1	C1-C2-C3-Br4 -64°; C2-C3-C5-C6 -176°; C3-C5-C6-C7 58°; C5-C6-C7-C8 75°	0.00
2	C1-C2-C3-Br4 -171°; C2-C3-C5-C6 -176°; C3-C5-C6-C7 59°; C5-C6-C7-C8 -102°	0.60
3	C1-C2-C3-Br4 67°; C2-C3-C5-C6 -173°; C3-C5-C6-C7 57°; C5-C6-C7-C8 75°	0.61
4	C1-C2-C3-Br4 -64°; C2-C3-C5-C6 -174°; C3-C5-C6-C7 177°; C5-C6-C7-C8 -89°	0.99